Reaction enthalpies from bond strengths (calculated, isolated molecules, 298.15 K, bond dissociation enthalpies in kJ/mol, ±2 kJ/mol)

COC(=O)CNC(=O)OCN(C)C + methane, C -> CCN(C)C + COC(=O)CNC(=O)O: ΔH -9 kJ/mol
  broken: C-O in COC(=O)CNC(=O)OCN(C)C 356, C-H in methane, C 438
  formed: C-C in CCN(C)C 340, O-H in COC(=O)CNC(=O)O 463